# Bond lengths and angles (calculated, isolated molecules, atoms numbered as in the SMILES, hydrogens last)

## C(#C[C@H]1CN[C@H]2CC[C@@H]2C1)c1cc[nH]c1

{"bond": "C1#C2", "length_angstrom": 1.210}
{"bond": "C2-C3", "length_angstrom": 1.460}
{"bond": "C3-C4", "length_angstrom": 1.552}
{"bond": "C4-N5", "length_angstrom": 1.476}
{"bond": "N5-C6", "length_angstrom": 1.449}
{"bond": "C6-C7", "length_angstrom": 1.542}
{"bond": "C7-C8", "length_angstrom": 1.557}
{"bond": "C8-C9", "length_angstrom": 1.545}
{"bond": "C9-C10", "length_angstrom": 1.514}
{"bond": "C1-C11", "length_angstrom": 1.422}
{"bond": "C11:C12", "length_angstrom": 1.428}
{"bond": "C12:C13", "length_angstrom": 1.370}
{"bond": "C13:N14", "length_angstrom": 1.370}
{"bond": "N14:C15", "length_angstrom": 1.364}
{"bond": "C10-C3", "length_angstrom": 1.562}
{"bond": "C15:C11", "length_angstrom": 1.379}
{"bond": "C9-C6", "length_angstrom": 1.518}

{"angle": "C2-C1-C11", "value_degrees": 179.8}
{"angle": "C1-C2-C3", "value_degrees": 176.8}
{"angle": "C2-C3-C4", "value_degrees": 110.0}
{"angle": "C2-C3-C10", "value_degrees": 111.6}
{"angle": "C4-C3-C10", "value_degrees": 111.6}
{"angle": "C3-C4-N5", "value_degrees": 114.4}
{"angle": "C4-N5-C6", "value_degrees": 109.4}
{"angle": "N5-C6-C7", "value_degrees": 126.3}
{"angle": "N5-C6-C9", "value_degrees": 111.9}
{"angle": "C7-C6-C9", "value_degrees": 88.0}
{"angle": "C6-C7-C8", "value_degrees": 86.1}
{"angle": "C7-C8-C9", "value_degrees": 86.5}
{"angle": "C8-C9-C10", "value_degrees": 130.3}
{"angle": "C8-C9-C6", "value_degrees": 87.4}

## C(#C[C@H]1CN[C@@H]2CC[C@@H]2C1)c1cc[nH]c1

{"bond": "C1#C2", "length_angstrom": 1.210}
{"bond": "C2-C3", "length_angstrom": 1.461}
{"bond": "C3-C4", "length_angstrom": 1.530}
{"bond": "C4-N5", "length_angstrom": 1.455}
{"bond": "N5-C6", "length_angstrom": 1.456}
{"bond": "C6-C7", "length_angstrom": 1.542}
{"bond": "C7-C8", "length_angstrom": 1.547}
{"bond": "C8-C9", "length_angstrom": 1.547}
{"bond": "C9-C10", "length_angstrom": 1.518}
{"bond": "C1-C11", "length_angstrom": 1.422}
{"bond": "C11:C12", "length_angstrom": 1.428}
{"bond": "C12:C13", "length_angstrom": 1.370}
{"bond": "C13:N14", "length_angstrom": 1.370}
{"bond": "N14:C15", "length_angstrom": 1.365}
{"bond": "C10-C3", "length_angstrom": 1.534}
{"bond": "C15:C11", "length_angstrom": 1.380}
{"bond": "C9-C6", "length_angstrom": 1.547}

{"angle": "C2-C1-C11", "value_degrees": 179.8}
{"angle": "C1-C2-C3", "value_degrees": 178.7}
{"angle": "C2-C3-C4", "value_degrees": 111.4}
{"angle": "C2-C3-C10", "value_degrees": 111.2}
{"angle": "C4-C3-C10", "value_degrees": 109.0}
{"angle": "C3-C4-N5", "value_degrees": 108.1}
{"angle": "C4-N5-C6", "value_degrees": 113.3}
{"angle": "N5-C6-C7", "value_degrees": 109.7}
{"angle": "N5-C6-C9", "value_degrees": 109.5}
{"angle": "C7-C6-C9", "value_degrees": 87.7}
{"angle": "C6-C7-C8", "value_degrees": 88.1}
{"angle": "C7-C8-C9", "value_degrees": 87.5}
{"angle": "C8-C9-C10", "value_degrees": 122.6}
{"angle": "C8-C9-C6", "value_degrees": 88.0}

## C=C[C@H](OC/C=C/[N+](=O)[O-])OC(F)(F)F

{"bond": "C1=C2", "length_angstrom": 1.328}
{"bond": "C2-C3", "length_angstrom": 1.494}
{"bond": "C3-O4", "length_angstrom": 1.384}
{"bond": "O4-C5", "length_angstrom": 1.415}
{"bond": "C5-C6", "length_angstrom": 1.486}
{"bond": "C6=C7", "length_angstrom": 1.325}
{"bond": "C7-N8", "length_angstrom": 1.456}
{"bond": "N8=O9", "length_angstrom": 1.222}
{"bond": "N8-O10", "length_angstrom": 1.224}
{"bond": "C3-O11", "length_angstrom": 1.441}
{"bond": "O11-C12", "length_angstrom": 1.339}
{"bond": "C12-F13", "length_angstrom": 1.318}
{"bond": "C12-F14", "length_angstrom": 1.342}
{"bond": "C12-F15", "length_angstrom": 1.336}

{"angle": "C1-C2-C3", "value_degrees": 124.5}
{"angle": "C2-C3-O4", "value_degrees": 107.7}
{"angle": "C2-C3-O11", "value_degrees": 110.7}
{"angle": "O4-C3-O11", "value_degrees": 108.7}
{"angle": "C3-O4-C5", "value_degrees": 114.0}
{"angle": "O4-C5-C6", "value_degrees": 109.5}
{"angle": "C5-C6-C7", "value_degrees": 123.5}
{"angle": "C6-C7-N8", "value_degrees": 120.0}
{"angle": "C7-N8-O9", "value_degrees": 119.2}
{"angle": "C7-N8-O10", "value_degrees": 115.7}
{"angle": "O9-N8-O10", "value_degrees": 125.1}
{"angle": "C3-O11-C12", "value_degrees": 116.2}
{"angle": "O11-C12-F13", "value_degrees": 108.4}
{"angle": "O11-C12-F14", "value_degrees": 112.5}

## C=C[C@H](OC/C=C\[N+](=O)[O-])OC(F)(F)F

{"bond": "C1=C2", "length_angstrom": 1.329}
{"bond": "C2-C3", "length_angstrom": 1.488}
{"bond": "C3-O4", "length_angstrom": 1.378}
{"bond": "O4-C5", "length_angstrom": 1.425}
{"bond": "C5-C6", "length_angstrom": 1.491}
{"bond": "C6=C7", "length_angstrom": 1.330}
{"bond": "C7-N8", "length_angstrom": 1.448}
{"bond": "N8=O9", "length_angstrom": 1.226}
{"bond": "N8-O10", "length_angstrom": 1.223}
{"bond": "C3-O11", "length_angstrom": 1.455}
{"bond": "O11-C12", "length_angstrom": 1.338}
{"bond": "C12-F13", "length_angstrom": 1.319}
{"bond": "C12-F14", "length_angstrom": 1.337}
{"bond": "C12-F15", "length_angstrom": 1.341}

{"angle": "C1-C2-C3", "value_degrees": 122.3}
{"angle": "C2-C3-O4", "value_degrees": 108.7}
{"angle": "C2-C3-O11", "value_degrees": 109.0}
{"angle": "O4-C3-O11", "value_degrees": 107.5}
{"angle": "C3-O4-C5", "value_degrees": 113.5}
{"angle": "O4-C5-C6", "value_degrees": 106.0}
{"angle": "C5-C6-C7", "value_degrees": 128.7}
{"angle": "C6-C7-N8", "value_degrees": 122.8}
{"angle": "C7-N8-O9", "value_degrees": 118.4}
{"angle": "C7-N8-O10", "value_degrees": 116.4}
{"angle": "O9-N8-O10", "value_degrees": 125.2}
{"angle": "C3-O11-C12", "value_degrees": 115.9}
{"angle": "O11-C12-F13", "value_degrees": 108.5}
{"angle": "O11-C12-F14", "value_degrees": 112.7}

## Nc1ccc(-c2ccc([SiH3])s2)cc1

{"bond": "N1-C2", "length_angstrom": 1.394}
{"bond": "C2:C3", "length_angstrom": 1.397}
{"bond": "C3:C4", "length_angstrom": 1.386}
{"bond": "C4:C5", "length_angstrom": 1.398}
{"bond": "C5-C6", "length_angstrom": 1.464}
{"bond": "C6:C7", "length_angstrom": 1.373}
{"bond": "C7:C8", "length_angstrom": 1.417}
{"bond": "C8:C9", "length_angstrom": 1.376}
{"bond": "C9-Si10", "length_angstrom": 1.849}
{"bond": "C9:S11", "length_angstrom": 1.721}
{"bond": "C5:C12", "length_angstrom": 1.397}
{"bond": "C12:C13", "length_angstrom": 1.386}
{"bond": "C13:C2", "length_angstrom": 1.396}
{"bond": "S11:C6", "length_angstrom": 1.723}

{"angle": "N1-C2-C3", "value_degrees": 120.7}
{"angle": "N1-C2-C13", "value_degrees": 120.7}
{"angle": "C3-C2-C13", "value_degrees": 118.5}
{"angle": "C2-C3-C4", "value_degrees": 120.6}
{"angle": "C3-C4-C5", "value_degrees": 121.2}
{"angle": "C4-C5-C6", "value_degrees": 120.5}
{"angle": "C4-C5-C12", "value_degrees": 117.8}
{"angle": "C6-C5-C12", "value_degrees": 121.7}
{"angle": "C5-C6-C7", "value_degrees": 128.3}
{"angle": "C5-C6-S11", "value_degrees": 121.6}
{"angle": "C7-C6-S11", "value_degrees": 110.1}
{"angle": "C6-C7-C8", "value_degrees": 113.0}
{"angle": "C7-C8-C9", "value_degrees": 113.8}
{"angle": "C8-C9-Si10", "value_degrees": 126.7}

## CN(C)C/C=C\C(=O)O

{"bond": "C1-N2", "length_angstrom": 1.458}
{"bond": "N2-C3", "length_angstrom": 1.457}
{"bond": "N2-C4", "length_angstrom": 1.466}
{"bond": "C4-C5", "length_angstrom": 1.507}
{"bond": "C5=C6", "length_angstrom": 1.339}
{"bond": "C6-C7", "length_angstrom": 1.495}
{"bond": "C7=O8", "length_angstrom": 1.206}
{"bond": "C7-O9", "length_angstrom": 1.331}

{"angle": "C1-N2-C3", "value_degrees": 110.5}
{"angle": "C1-N2-C4", "value_degrees": 111.2}
{"angle": "C3-N2-C4", "value_degrees": 110.2}
{"angle": "N2-C4-C5", "value_degrees": 112.5}
{"angle": "C4-C5-C6", "value_degrees": 127.1}
{"angle": "C5-C6-C7", "value_degrees": 128.8}
{"angle": "C6-C7-O8", "value_degrees": 119.5}
{"angle": "C6-C7-O9", "value_degrees": 118.8}
{"angle": "O8-C7-O9", "value_degrees": 121.7}